**Electron affinities of radicals, calculated (isolated molecules, 298.15 K, machine-learned potential, ±2 kJ/mol)**

radical: anion; electron affinity (kJ/mol)
COC(=O)OC(=O)C1([CH]C(=O)c2nnsn2)NCNC1C(N)=O: COC(=O)OC(=O)C1([CH-]C(=O)c2nnsn2)NCNC1C(N)=O; 319
COC(=O)OC(=O)C1(CC(=O)c2nnsn2)NCN[C]1C(N)=O: COC(=O)OC(=O)C1(CC(=O)c2nnsn2)NCN[C-]1C(N)=O; 197
COC(=O)OC(=O)C1(CC(=O)c2nnsn2)NCNC1C([NH])=O: COC(=O)OC(=O)C1(CC(=O)c2nnsn2)NCNC1C([NH-])=O; 358
[CH2]C(=O)OC(C)Cc1ccc(N)cc1: [CH2-]C(=O)OC(C)Cc1ccc(N)cc1; 180
CC(=O)OC(C)Cc1ccc([NH])cc1: CC(=O)OC(C)Cc1ccc([NH-])cc1; 166
N#C[CH]C(=N)N: N#C[CH-]C(=N)N; 230
N#CCC([NH])=N: N#CCC(=N)[NH-]; 255